Distorted molecules: calculated positions (Å), displacements from the relaxed shape (Å), forces (eV/Å, ±0.009) and work on the way back, half of force times distance (eV); atoms in the order of the SMILES, hydrogens last

## C/N=C(/CC(C)=O)c1ccco1

atom  x (Å)   y (Å)   z (Å)   dx (Å)  dy (Å)  dz (Å)  Fx (eV/Å)  Fy (eV/Å)  Fz (eV/Å)  work (eV)
C1    2.045   1.491   1.146   0.044   -0.127  0.051   -7.583     13.602     -8.682     1.252
N2    1.573   1.182   -0.236  0.033   -0.047  -0.006  0.102      0.278      1.235      0.009
C3    0.725   0.248   -0.398  -0.076  0.047   0.004   1.766      -1.220     1.099      0.094
C4    0.394   -0.013  -1.812  0.037   0.089   0.003   -1.895     -3.772     -0.913     0.204
C5    -1.067  0.201   -2.063  0.055   0.028   -0.021  -3.098     -0.373     0.225      0.093
C6    -1.616  1.527   -1.543  0.010   0.001   0.077   1.155      1.019      -8.416     0.318
O7    -1.887  -0.615  -2.525  -0.042  0.047   0.012   2.233      1.043      0.505      0.019
C8    0.305   -0.785  0.620   0.030   -0.048  0.032   -0.363     2.927      -2.266     0.112
C9    -0.566  -1.766  0.355   -0.021  0.054   -0.061  -0.051     -2.903     3.093      0.172
C10   -0.699  -2.447  1.737   0.061   -0.071  0.028   1.863      4.698      -2.429     0.144
C11   -0.019  -1.571  2.574   0.041   0.027   0.003   -2.204     -3.250     -0.486     0.090
O12   0.561   -0.577  1.947   -0.014  0.019   0.032   0.728      0.426      -1.117     0.019
H13   2.581   2.513   0.946   -0.027  0.000   -0.045  -0.244     -2.105     0.790      0.014
H14   2.517   0.893   1.547   -0.086  0.058   -0.011  8.345      -10.495    6.751      0.700
H15   1.209   1.833   1.726   0.042   -0.001  -0.038  -0.507     -0.288     0.484      0.020
H16   0.574   -1.087  -2.174  0.022   0.051   -0.088  0.086      1.331      0.849      0.002
H17   0.907   0.607   -2.465  -0.022  0.050   0.003   1.207      1.394      -0.819     -0.020
H18   -1.625  1.576   -0.586  0.032   0.011   -0.056  -0.232     0.392      6.240      0.176
H19   -2.564  1.716   -2.060  0.060   0.030   -0.043  -0.074     -0.319     0.706      0.022
H20   -0.953  2.359   -1.983  -0.008  0.047   -0.038  -0.600     -1.062     1.019      0.042
H21   -0.972  -2.138  -0.584  -0.022  0.027   -0.065  0.258      0.377      0.338      0.009
H22   -1.321  -3.226  1.933   0.033   0.009   -0.031  -1.318     -2.007     0.825      0.044
H23   0.023   -1.644  3.622   -0.061  -0.022  -0.013  0.429      0.308      0.967      0.023

Sum of the work: 3.557 eV. Energy above the relaxed shape: 3.141 eV

## C=CC[C@H]1C[C@H]1C(F)F

atom  x (Å)   y (Å)   z (Å)   dx (Å)  dy (Å)  dz (Å)  Fx (eV/Å)  Fy (eV/Å)  Fz (eV/Å)  work (eV)
C1    -0.819  -0.238  2.955   0.035   0.013   -0.028  -5.205     -2.864     5.652      0.189
C2    -0.529  -0.562  1.794   -0.038  -0.048  0.065   2.974      -0.610     -8.423     0.316
C3    0.513   0.286   0.946   0.010   -0.011  -0.010  -0.954     -0.012     1.143      0.010
C4    -0.085  0.917   -0.322  0.021   -0.014  -0.048  -1.735     1.151      2.512      0.087
C5    0.758   1.234   -1.494  0.019   -0.047  -0.034  -2.447     3.740      -1.316     0.089
C6    -0.314  0.187   -1.591  -0.030  0.003   -0.021  -0.298     -0.226     -1.273     -0.017
C7    0.197   -1.175  -1.780  0.006   0.038   -0.055  1.077      -2.374     3.855      0.148
F8    0.324   -1.554  -3.020  -0.058  -0.055  0.023   0.445      0.110      -1.787     0.036
F9    -0.708  -2.127  -1.240  0.039   -0.031  0.034   0.227      0.784      -0.137     0.010
H10   -0.467  0.560   3.462   -0.041  -0.021  -0.065  1.246      2.362      1.497      0.099
H11   -1.645  -0.894  3.501   -0.062  -0.035  0.003   1.843      1.557      -0.901     0.086
H12   -0.946  -1.363  1.159   -0.005  -0.012  -0.046  -0.033     0.213      0.950      0.023
H13   0.863   1.075   1.685   -0.045  -0.009  0.088   -0.031     -0.723     -1.279     0.052
H14   1.336   -0.352  0.624   -0.015  -0.022  -0.043  0.213      0.028      0.419      0.011
H15   -0.926  1.638   -0.024  -0.012  0.022   0.029   1.329      -1.007     -0.797     0.031
H16   0.543   2.250   -2.032  -0.009  0.048   -0.042  0.509      -2.115     1.040      0.075
H17   1.761   1.013   -1.417  -0.016  0.035   0.011   1.929      -0.829     -0.108     0.031
H18   -1.220  0.394   -2.200  -0.038  0.009   -0.063  0.797      -0.062     0.610      0.035
H19   1.186   -1.429  -1.152  0.062   -0.001  0.053   -1.884     0.875      -1.659     0.103

Sum of the work: 1.412 eV. Energy above the relaxed shape: 1.451 eV

## N#Cc1ccc(-c2cc(Br)n[nH]2)cc1

atom  x (Å)   y (Å)   z (Å)   dx (Å)  dy (Å)  dz (Å)  Fx (eV/Å)  Fy (eV/Å)  Fz (eV/Å)  work (eV)
N1    -5.156  -0.628  -1.175  0.007   -0.001  -0.025  -2.762     -0.352     -0.653     0.001
C2    -4.073  -0.470  -0.879  -0.032  0.016   0.018   3.801      0.402      0.844      0.050
C3    -2.649  -0.301  -0.569  0.004   0.007   0.016   -1.044     -0.752     -0.162     0.006
C4    -2.058  0.937   -0.689  0.010   -0.015  0.024   -1.425     2.166      -1.076     0.036
C5    -0.712  1.113   -0.443  0.014   -0.008  -0.029  -0.852     0.519      0.105      0.010
C6    0.017   0.027   -0.015  -0.030  -0.015  -0.038  3.027      1.489      0.316      0.063
C7    1.471   0.233   0.324   0.009   0.020   -0.021  -1.561     -2.177     -0.543     0.023
C8    2.544   -0.645  0.270   0.013   0.013   0.009   -0.401     -1.305     -0.508     0.013
C9    3.634   0.084   0.734   0.007   -0.020  0.036   -0.587     1.116      -0.218     0.017
Br10  5.382   -0.432  0.820   -0.016  0.029   0.003   0.808      -0.360     0.077      0.012
N11   3.314   1.341   1.039   0.019   0.002   0.003   -1.381     -0.464     0.128      0.013
N12   1.937   1.350   0.814   -0.035  -0.034  0.012   2.285      2.631      0.901      0.079
C13   -0.539  -1.202  0.097   0.010   0.015   -0.050  -0.221     -2.202     0.563      0.032
C14   -1.871  -1.395  -0.182  0.017   0.000   -0.024  -0.864     -0.189     0.000      0.007
H15   -2.708  1.806   -1.053  -0.045  0.019   0.003   1.115      -1.307     0.669      0.037
H16   -0.305  2.111   -0.527  -0.034  0.019   0.026   0.239      -0.131     -0.090     0.006
H17   2.544   -1.678  -0.092  0.012   -0.005  0.002   -0.032     0.659      0.214      0.002
H18   1.484   2.217   1.068   0.017   0.004   0.015   -0.156     -0.409     -0.234     0.004
H19   0.033   -2.061  0.471   -0.006  -0.008  -0.027  -0.098     0.540      -0.257     -0.002
H20   -2.335  -2.368  -0.059  0.014   -0.001  0.000   0.110      0.126      -0.073     -0.001

Sum of the work: 0.409 eV. Energy above the relaxed shape: 0.410 eV

## CC#C[C@H]1O[C@H]1CCl

atom  x (Å)   y (Å)   z (Å)   dx (Å)  dy (Å)  dz (Å)  Fx (eV/Å)  Fy (eV/Å)  Fz (eV/Å)  work (eV)
C1    2.053   0.297   -2.252  0.043   -0.010  -0.010  -4.348     1.960      1.076      0.109
C2    1.369   -0.085  -0.993  0.019   0.035   0.019   4.255      2.665      -7.689     -0.014
C3    0.896   -0.490  -0.042  0.090   -0.017  -0.045  -4.994     -3.619     9.337      0.404
C4    0.167   -0.979  1.232   0.025   -0.055  0.032   -0.415     7.138      -3.837     0.263
O5    0.056   0.019   2.285   0.031   0.001   0.001   -0.690     -0.975     -0.900     0.012
C6    -1.145  -0.400  1.532   0.016   -0.019  -0.073  -0.380     -0.188     1.898      0.071
C7    -1.819  0.696   0.781   0.004   0.000   -0.025  0.396      0.524      0.030      0.000
Cl8   -2.985  -0.050  -0.376  0.003   -0.006  -0.051  0.372      0.422      0.324      0.009
H9    2.874   0.884   -2.052  -0.030  -0.001  -0.035  1.800      1.323      0.323      0.033
H10   2.302   -0.524  -2.793  0.001   0.032   0.043   0.779      -2.422     -1.535     0.071
H11   1.280   0.896   -2.845  -0.062  -0.028  -0.004  1.270      -0.670     0.557      0.031
H12   0.405   -1.883  1.462   0.015   0.043   -0.063  1.281      -5.432     1.889      0.167
H13   -1.883  -0.947  2.163   -0.059  0.074   -0.013  0.904      0.017      -0.525     0.023
H14   -1.039  1.265   0.265   0.054   0.019   0.042   -0.508     -0.061     -0.267     0.020
H15   -2.360  1.373   1.485   0.021   0.001   0.037   0.277      -0.685     -0.680     0.010

Sum of the work: 1.207 eV. Energy above the relaxed shape: 1.180 eV

## [SiH3][SiH2]OCc1ccccc1

atom  x (Å)   y (Å)   z (Å)   dx (Å)  dy (Å)  dz (Å)  Fx (eV/Å)  Fy (eV/Å)  Fz (eV/Å)  work (eV)
Si1   -2.426  -0.437  -0.239  -0.005  -0.011  0.014   0.896      0.665      -0.451     0.009
Si2   -1.132  -2.362  0.120   0.024   -0.003  0.013   -0.867     -0.272     -0.281     0.012
O3    0.371   -2.313  -0.508  0.006   0.008   0.017   -0.281     -0.398     -0.698     0.008
C4    1.401   -1.554  0.047   -0.009  0.013   -0.027  0.045      -0.069     1.731      0.024
C5    1.127   -0.074  0.021   -0.011  0.013   -0.022  0.381      -0.118     1.995      0.025
C6    0.823   0.544   -1.154  -0.009  0.008   0.015   -0.209     -0.611     -2.111     0.017
C7    0.532   1.887   -1.225  -0.026  -0.009  -0.016  0.087      0.857      1.054      0.013
C8    0.571   2.668   -0.052  -0.023  0.017   -0.013  0.058      0.161      -0.671     -0.005
C9    0.906   2.069   1.145   0.006   0.031   -0.024  0.058      -1.320     0.436      0.026
C10   1.156   0.687   1.214   -0.010  0.016   0.005   -0.003     -0.157     -1.203     0.004
H11   -1.876  0.759   0.525   0.037   0.024   0.019   -0.343     -0.565     -0.339     0.016
H12   -2.436  -0.087  -1.721  0.024   0.000   -0.030  -0.076     -0.169     0.705      0.011
H13   -3.778  -0.740  0.209   0.027   -0.030  0.017   -0.427     -0.009     0.099      0.005
H14   -1.045  -2.608  1.564   0.026   -0.001  -0.004  0.044      -0.037     0.301      0.000
H15   -1.839  -3.533  -0.515  -0.023  -0.028  0.029   0.340      0.415      0.177      0.007
H16   1.563   -1.893  1.104   0.002   -0.002  -0.005  -0.099     0.418      -0.586     -0.001
H17   2.295   -1.823  -0.469  -0.019  -0.023  0.018   0.659      0.045      -0.573     0.012
H18   0.806   -0.081  -2.072  0.009   -0.026  0.003   -0.031     0.588      0.642      0.007
H19   0.306   2.356   -2.155  -0.009  -0.013  -0.005  -0.159     0.155      -0.504     -0.001
H20   0.381   3.744   -0.081  -0.001  0.034   -0.010  -0.004     -0.446     -0.087     0.007
H21   0.943   2.597   2.070   0.019   -0.022  -0.010  -0.024     0.601      0.331      0.008
H22   1.390   0.173   2.140   0.001   -0.018  -0.013  -0.043     0.265      0.033      0.003

Sum of the work: 0.208 eV. Energy above the relaxed shape: 0.209 eV